Computed reaction enthalpies from bond strengths (isolated molecules, 298.15 K, bond dissociation enthalpies in kcal/mol, from a machine-learned potential, ±0.5 kcal/mol)

OB(O)C1C=CCC1 + hydrogen peroxide, OO → OB(O)C1C=CC(O)C1 + water, O: ΔH -68.6 kcal/mol
  broken: C-H in OB(O)C1C=CCC1 84.0, O-O in hydrogen peroxide, OO 50.1
  formed: C-O in OB(O)C1C=CC(O)C1 84.1, H-O in water, O 118.6